**Conformers of C=CN1CC[C@@H]1C(=O)Oc1n[nH]c(CN)n1, computed (gas phase, atoms numbered as in the SMILES, hydrogens last, ±0.1 kcal/mol)**

{"conformer": "1", "shape": "C1-C2-N3-C4 23°; C5-C6-C7-O8 13°; C6-C7-O9-C10 175°; C7-O9-C10-N11 99°; N12-C13-C14-N15 -19°", "relative_energy_kcal_per_mol": 0.00}
{"conformer": "2", "shape": "C1-C2-N3-C4 22°; C5-C6-C7-O8 20°; C6-C7-O9-C10 -178°; C7-O9-C10-N11 -95°; N12-C13-C14-N15 20°", "relative_energy_kcal_per_mol": 0.00}
{"conformer": "3", "shape": "C1-C2-N3-C4 23°; C5-C6-C7-O8 21°; C6-C7-O9-C10 176°; C7-O9-C10-N11 105°; N12-C13-C14-N15 20°", "relative_energy_kcal_per_mol": 0.05}
{"conformer": "4", "shape": "C1-C2-N3-C4 -141°; C5-C6-C7-O8 80°; C6-C7-O9-C10 -177°; C7-O9-C10-N11 -101°; N12-C13-C14-N15 19°", "relative_energy_kcal_per_mol": 0.95}
{"conformer": "5", "shape": "C1-C2-N3-C4 22°; C5-C6-C7-O8 15°; C6-C7-O9-C10 180°; C7-O9-C10-N11 -97°; N12-C13-C14-N15 131°", "relative_energy_kcal_per_mol": 2.05}